Calculated positions (Å) and forces (kcal/mol/Å, ±0.2), a distorted molecule. Atoms in the order of the SMILES, hydrogens last

c1csc([C@@H]2COCO2)c1:

Energy above the relaxed shape: 78.5 kcal/mol

atom x y z Fx Fy Fz
C1 -0.550 -2.228 2.014 21.9 -8.2 9.0
C2 0.525 -2.662 1.401 44.1 13.4 -82.4
S3 1.218 -1.363 -0.059 -22.0 -73.1 81.3
C4 0.122 -0.462 0.798 -96.5 132.6 -39.2
C5 -0.117 1.033 -0.003 -18.3 -21.4 73.2
C6 -1.003 1.023 -1.304 148.8 -28.1 -10.1
O7 -0.294 2.049 -2.075 1.4 -13.3 22.3
C8 1.125 1.897 -1.744 -82.3 28.3 60.7
O9 1.185 1.529 -0.277 -14.7 4.3 -78.5
C10 -0.828 -0.928 1.739 69.1 52.9 -75.6
H11 -0.941 -2.689 2.839 -25.4 -37.3 38.3
H12 0.993 -3.555 1.278 24.7 -54.2 3.5
H13 -0.580 1.790 0.694 6.5 -23.4 -6.5
H14 -0.779 0.055 -1.791 -12.1 5.1 0.0
H15 -2.000 1.165 -1.187 -62.4 21.9 7.5
H16 1.476 2.893 -1.877 21.4 8.4 -1.6
H17 1.493 1.156 -2.361 30.0 -37.1 -21.3
H18 -1.458 -0.298 2.250 -34.1 29.2 19.2

Bond to hydrogen, length, relaxed length, force on H away from its neighbour:
C1–H11 1.023 1.079 57.4
C2–H12 1.016 1.077 58.6
C5–H13 1.128 1.093 -22.4
C6–H14 1.107 1.096 -6.9
C6–H15 1.014 1.085 65.3
C8–H16 1.064 1.086 15.1
C8–H17 1.032 1.096 50.1
C10–H18 1.027 1.080 48.4